## Calculated conformers (gas phase, atoms numbered as in the SMILES, hydrogens last, ±0.4 kJ/mol)

### O=[N+]([O-])c1coc(C2CC2)n1

conformer: shape | energy above the lowest (kJ/mol)
1: O1-N2-C4-C5 0°; O6-C7-C8-C9 147° | 0.00
2: O1-N2-C4-C5 0°; O6-C7-C8-C9 -34° | 2.07

17
O=[N+]([O-])c1coc(C2CC2)n1 conformer 1, 0.00 kJ/mol
O -3.4786 -2.3061 -0.3594
N -2.7954 -1.5754 0.3507
O -3.0564 -1.2372 1.4899
C -1.5776 -1.0847 -0.2411
C -1.1374 -1.3640 -1.4859
O 0.0385 -0.6982 -1.6326
C 0.2282 -0.0528 -0.4475
C 1.4330 0.7580 -0.3051
C 1.3471 2.0072 0.5406
C 2.0830 0.8188 1.0581
N -0.7117 -0.2520 0.4196
H -1.5038 -1.9530 -2.3027
H 2.0680 0.7719 -1.1766
H 0.3812 2.2187 0.9724
H 1.9154 2.8601 0.2049
H 3.1609 0.8487 1.0814
H 1.6057 0.2398 1.8334

17
O=[N+]([O-])c1coc(C2CC2)n1 conformer 2, 2.07 kJ/mol
O -2.5182 3.2935 1.0764
N -1.5052 2.7588 1.5160
O -0.8925 3.0959 2.5111
C -1.0164 1.6304 0.7666
C -1.5714 1.1326 -0.3575
O -0.7989 0.0791 -0.7317
C 0.1872 0.0131 0.2112
C 1.1913 -1.0360 0.0804
C 0.7934 -2.3814 -0.4783
C 1.6436 -1.4655 -1.2951
N 0.1008 0.9206 1.1289
H -2.4243 1.3860 -0.9550
H 1.9237 -1.0104 0.8707
H -0.2379 -2.5004 -0.7721
H 1.2529 -3.2465 -0.0274
H 2.6904 -1.6980 -1.4084
H 1.1815 -0.9718 -2.1358

### C#CC[C@H](Cl)CCc1cccs1

1: C2-C3-C4-Cl5 -173°; C3-C4-C6-C7 -177°; C4-C6-C7-C8 57°; C6-C7-C8-C9 -106° | 0.00
2: C2-C3-C4-Cl5 68°; C3-C4-C6-C7 -175°; C4-C6-C7-C8 58°; C6-C7-C8-C9 -102° | 3.00
3: C2-C3-C4-Cl5 71°; C3-C4-C6-C7 -57°; C4-C6-C7-C8 -55°; C6-C7-C8-C9 121° | 5.37
4: C2-C3-C4-Cl5 180°; C3-C4-C6-C7 53°; C4-C6-C7-C8 178°; C6-C7-C8-C9 103° | 6.75
5: C2-C3-C4-Cl5 72°; C3-C4-C6-C7 -60°; C4-C6-C7-C8 -60°; C6-C7-C8-C9 -66° | 7.56